Geometry (computed, gas phase, Å, at the energy minimum)

45
C16H22F3N3O
N 0.424 -1.719 1.399
C -0.233 1.479 -0.534
H 1.762 -2.851 0.258
H -1.090 3.343 -1.203
C 1.735 0.462 1.471
H -1.287 -0.322 0.055
H 2.795 1.198 -0.233
F -3.047 3.940 0.218
C -1.090 2.757 -0.284
N 1.111 -2.849 -2.634
H -1.514 -4.378 -1.492
H 0.823 -1.250 3.447
H -2.487 -2.069 -1.560
H -1.198 0.487 -3.460
H 1.163 -3.638 1.718
C 0.007 -1.563 2.781
O -0.097 1.076 -1.883
H -0.153 2.907 1.687
H 2.406 -2.388 1.850
H 1.253 0.853 2.372
H -0.886 0.748 1.369
C 0.989 2.316 -0.105
F -3.283 1.956 -0.595
C 0.758 -0.461 0.733
H 2.767 2.334 1.101
H -2.052 0.345 -1.926
H 1.327 2.851 -0.994
C 1.501 -2.690 1.303
C -0.930 -3.537 -1.841
H 0.243 4.309 0.669
F -2.639 2.224 1.443
C -0.507 0.335 0.436
C -1.471 -2.252 -1.885
C 0.641 -1.609 -2.699
C -0.656 -1.236 -2.328
H 1.345 -0.865 -3.048
N 0.315 -3.830 -2.197
C 2.159 1.608 0.556
C -1.086 0.204 -2.413
H -0.373 -2.517 3.145
C -2.509 2.713 0.203
H -0.798 -0.833 2.857
H 2.619 -0.089 1.796
H 1.220 -0.744 -0.218
C 0.023 3.246 0.667

Structure: CN(C)[C@@H]1CC[C@@H]2C[C@H](C(F)(F)F)[C@]2(OCc2ccnnc2)C1

24
C11H11FO
C -0.189 4.664 -0.011
H -1.262 4.654 -0.210
H -0.380 -4.283 -1.400
H -1.953 0.500 1.678
H 0.247 5.569 -0.420
C 0.737 1.291 -0.960
H 0.939 -0.822 -1.182
C 0.087 -3.853 -0.521
H 1.491 1.537 -1.693
C -0.418 -2.785 0.040
C 0.080 2.336 -0.301
H 1.082 -5.570 0.295
C -0.913 -1.715 0.618
H -1.653 -1.854 1.399
C 1.303 -4.541 0.009
H 1.716 -4.002 0.858
H -1.412 2.835 1.175
H -0.020 4.634 1.067
C -0.555 -0.330 0.287
C -1.197 0.718 0.935
O 0.461 3.589 -0.660
F 2.277 -4.600 -0.983
C -0.891 2.049 0.651
C 0.424 -0.021 -0.668

Structure: COc1ccc(C=C=CCF)cc1

34
C15H15ClN2O
H 0.359 2.118 0.494
C 2.144 -2.022 1.438
C -2.110 0.782 -1.274
N 1.396 0.919 -1.486
C 1.207 0.156 0.832
C -1.481 -0.525 -3.215
N -0.109 0.729 4.796
C 1.623 -0.079 -0.507
H 1.230 -1.387 3.884
C -2.896 0.051 -3.251
H -0.897 -0.245 -4.088
H -2.056 1.855 -1.486
C -0.901 0.048 -1.901
H 2.339 -2.775 2.189
H 0.349 0.177 5.501
C 0.539 1.343 1.226
C 1.035 -0.621 3.144
H 2.616 -1.378 -1.864
H 3.071 -3.111 -0.139
H -2.182 0.628 -0.201
H -0.180 1.694 5.072
H -0.587 -0.761 -1.245
H -2.904 1.019 -3.763
C 0.378 0.533 3.504
C 2.291 -1.231 -0.843
H -0.379 2.434 2.806
Cl 0.061 2.217 -3.268
H -1.512 -1.610 -3.150
C 0.134 1.525 2.520
C 2.549 -2.207 0.141
C 0.288 0.945 -2.081
C 1.464 -0.836 1.814
H -3.628 -0.607 -3.710
O -3.252 0.219 -1.888

Structure: Nc1ccc2c(/N=C(/Cl)[C@@H]3CCOC3)cccc2c1